## Proton affinities of NCC(N)C(=O)OCC(=O)O, calculated (gas phase, 298.15 K, ±2 kJ/mol)

| ion formed | atom | proton affinity (kJ/mol) |
| --- | --- | --- |
| NC(C[NH3+])C(=O)OCC(=O)O | N | 969 |
| NCC([NH3+])C(=O)OCC(=O)O | N | 960 |